Calculated positions (Å), relaxed molecules. Atoms in the order of the SMILES, hydrogens last

# O=CCC(O)(O)c1ccc(F)cc1

Bonds of each atom but hydrogen, with their lengths:
O1: C2 1.210
C2: O1 1.210, C3 1.507, H14 1.101
C3: C2 1.507, C4 1.529, H15 1.090, H16 1.094
C4: C3 1.529, O5 1.415, O6 1.396, C7 1.516
O5: C4 1.415, H17 0.961
O6: C4 1.396, H18 0.968
C7: C4 1.516, C8 1.394, C13 1.392
C8: C7 1.394, C9 1.390, H19 1.081
C9: C8 1.390, C10 1.384, H20 1.079
C10: C9 1.384, F11 1.343, C12 1.381
F11: C10 1.343
C12: C10 1.381, C13 1.390, H21 1.080
C13: C7 1.392, C12 1.390, H22 1.080

| atom | x (Å) | y (Å) | z (Å) |
| --- | --- | --- | --- |
| O1 | -2.081 | -3.243 | -0.584 |
| C2 | -1.736 | -2.827 | 0.499 |
| C3 | -0.834 | -1.638 | 0.710 |
| C4 | -0.830 | -0.639 | -0.448 |
| O5 | -2.141 | -0.108 | -0.460 |
| O6 | -0.527 | -1.257 | -1.663 |
| C7 | 0.199 | 0.449 | -0.211 |
| C8 | -0.086 | 1.482 | 0.680 |
| C9 | 0.853 | 2.472 | 0.943 |
| C10 | 2.076 | 2.406 | 0.298 |
| F11 | 2.987 | 3.362 | 0.542 |
| C12 | 2.389 | 1.396 | -0.591 |
| C13 | 1.440 | 0.411 | -0.840 |
| H14 | -2.059 | -3.350 | 1.413 |
| H15 | -1.124 | -1.131 | 1.630 |
| H16 | 0.179 | -2.021 | 0.862 |
| H17 | -2.203 | 0.460 | -1.233 |
| H18 | -1.109 | -2.029 | -1.720 |
| H19 | -1.054 | 1.520 | 1.160 |
| H20 | 0.650 | 3.283 | 1.625 |
| H21 | 3.354 | 1.389 | -1.076 |
| H22 | 1.656 | -0.385 | -1.537 |

# C/N=C(/C#N)CC(=O)OC

Bonds of each atom but hydrogen, with their lengths:
C1: N2 1.446, H11 1.089, H12 1.087, H13 1.091
N2: C1 1.446, C3 1.270
C3: N2 1.270, C4 1.451, C6 1.511
C4: C3 1.451, N5 1.157
N5: C4 1.157
C6: C3 1.511, C7 1.513, H14 1.091, H15 1.087
C7: C6 1.513, O8 1.202, O9 1.337
O8: C7 1.202
O9: C7 1.337, C10 1.434
C10: O9 1.434, H16 1.083, H17 1.087, H18 1.086

N2=C3 E: C1 and C4 on opposite sides

| atom | x (Å) | y (Å) | z (Å) |
| --- | --- | --- | --- |
| C1 | 2.125 | 1.143 | -1.037 |
| N2 | 2.377 | 0.415 | 0.187 |
| C3 | 1.426 | 0.167 | 0.991 |
| C4 | 1.759 | -0.602 | 2.176 |
| N5 | 1.949 | -1.212 | 3.141 |
| C6 | -0.031 | 0.552 | 0.882 |
| C7 | -0.776 | -0.315 | -0.109 |
| O8 | -0.271 | -0.884 | -1.040 |
| O9 | -2.083 | -0.337 | 0.171 |
| C10 | -2.875 | -1.100 | -0.749 |
| H11 | 2.227 | 0.439 | -1.861 |
| H12 | 2.898 | 1.900 | -1.144 |
| H13 | 1.141 | 1.609 | -1.109 |
| H14 | -0.125 | 1.584 | 0.541 |
| H15 | -0.517 | 0.487 | 1.852 |
| H16 | -3.889 | -1.044 | -0.374 |
| H17 | -2.528 | -2.130 | -0.775 |
| H18 | -2.807 | -0.674 | -1.746 |

# O=C(Br)/C=C/CO

Bonds of each atom but hydrogen, with their lengths:
O1: C2 1.185
C2: O1 1.185, Br3 1.976, C4 1.467
Br3: C2 1.976
C4: C2 1.467, C5 1.334, H8 1.081
C5: C4 1.334, C6 1.487, H9 1.082
C6: C5 1.487, O7 1.410, H10 1.095, H11 1.097
O7: C6 1.410, H12 0.958

C4=C5 E: C2 and C6 on opposite sides

| atom | x (Å) | y (Å) | z (Å) |
| --- | --- | --- | --- |
| O1 | 1.503 | 2.601 | 1.387 |
| C2 | 0.836 | 2.090 | 0.551 |
| Br3 | 0.127 | 3.215 | -0.910 |
| C4 | 0.480 | 0.668 | 0.496 |
| C5 | -0.278 | 0.105 | -0.446 |
| C6 | -0.620 | -1.342 | -0.471 |
| O7 | -0.023 | -1.998 | 0.625 |
| H8 | 0.893 | 0.083 | 1.306 |
| H9 | -0.683 | 0.708 | -1.248 |
| H10 | -0.276 | -1.760 | -1.423 |
| H11 | -1.712 | -1.440 | -0.451 |
| H12 | -0.248 | -2.928 | 0.584 |

# COc1ccc(CSCNC(C)=O)cc1

Bonds of each atom but hydrogen, with their lengths:
C1: O2 1.413, H16 1.093, H17 1.085, H18 1.091
O2: C1 1.413, C3 1.360
C3: O2 1.360, C4 1.397, C15 1.390
C4: C3 1.397, C5 1.383, H19 1.081
C5: C4 1.383, C6 1.399, H20 1.082
C6: C5 1.399, C7 1.507, C14 1.389
C7: C6 1.507, S8 1.814, H21 1.091, H22 1.090
S8: C7 1.814, C9 1.810
C9: S8 1.810, N10 1.438, H23 1.086, H24 1.089
N10: C9 1.438, C11 1.365, H25 1.005
C11: N10 1.365, C12 1.505, O13 1.220
C12: C11 1.505, H26 1.086, H27 1.089, H28 1.090
O13: C11 1.220
C14: C6 1.389, C15 1.396, H29 1.082
C15: C3 1.390, C14 1.396, H30 1.079

| atom | x (Å) | y (Å) | z (Å) |
| --- | --- | --- | --- |
| C1 | 2.733 | 1.718 | -2.833 |
| O2 | 2.141 | 2.250 | -1.665 |
| C3 | 1.000 | 1.652 | -1.228 |
| C4 | 0.415 | 2.217 | -0.092 |
| C5 | -0.745 | 1.679 | 0.434 |
| C6 | -1.351 | 0.562 | -0.150 |
| C7 | -2.651 | -0.002 | 0.364 |
| S8 | -2.839 | -0.084 | 2.166 |
| C9 | -1.906 | -1.592 | 2.529 |
| N10 | -0.491 | -1.507 | 2.285 |
| C11 | 0.074 | -2.053 | 1.169 |
| C12 | 1.515 | -1.678 | 0.947 |
| O13 | -0.545 | -2.777 | 0.407 |
| C14 | -0.755 | 0.007 | -1.275 |
| C15 | 0.412 | 0.542 | -1.823 |
| H16 | 3.043 | 0.681 | -2.683 |
| H17 | 3.607 | 2.330 | -3.032 |
| H18 | 2.050 | 1.772 | -3.682 |
| H19 | 0.887 | 3.080 | 0.357 |
| H20 | -1.186 | 2.120 | 1.318 |
| H21 | -3.484 | 0.624 | 0.041 |
| H22 | -2.814 | -1.001 | -0.040 |
| H23 | -2.287 | -2.413 | 1.928 |
| H24 | -2.100 | -1.795 | 3.581 |
| H25 | 0.026 | -0.795 | 2.771 |
| H26 | 2.005 | -2.474 | 0.395 |
| H27 | 2.043 | -1.497 | 1.882 |
| H28 | 1.541 | -0.768 | 0.347 |
| H29 | -1.191 | -0.874 | -1.727 |
| H30 | 0.846 | 0.077 | -2.695 |

# CC#C[C@@H](C=O)/C=C/B(O)O

Bonds of each atom but hydrogen, with their lengths:
C1: C2 1.458, H12 1.088, H13 1.088, H14 1.088
C2: C1 1.458, C3 1.207
C3: C2 1.207, C4 1.464
C4: C3 1.464, C5 1.526, C7 1.508, H15 1.090
C5: C4 1.526, O6 1.203, H16 1.103
O6: C5 1.203
C7: C4 1.508, C8 1.338, H17 1.086
C8: C7 1.338, B9 1.558, H18 1.086
B9: C8 1.558, O10 1.362, O11 1.368
O10: B9 1.362, H19 0.959
O11: B9 1.368, H20 0.956

C4 [C@@H]: H15, C5, C7 clockwise seen from C3
C7=C8 E: C4 and B9 on opposite sides

| atom | x (Å) | y (Å) | z (Å) |
| --- | --- | --- | --- |
| C1 | 3.460 | -1.125 | -1.930 |
| C2 | 2.456 | -0.392 | -1.168 |
| C3 | 1.631 | 0.203 | -0.518 |
| C4 | 0.600 | 0.950 | 0.204 |
| C5 | 0.356 | 2.272 | -0.519 |
| O6 | 0.374 | 3.341 | 0.032 |
| C7 | -0.701 | 0.190 | 0.253 |
| C8 | -1.437 | 0.032 | 1.359 |
| B9 | -2.792 | -0.737 | 1.340 |
| O10 | -3.221 | -1.288 | 0.171 |
| O11 | -3.581 | -0.889 | 2.447 |
| H12 | 4.293 | -1.412 | -1.291 |
| H13 | 3.033 | -2.029 | -2.358 |
| H14 | 3.849 | -0.513 | -2.741 |
| H15 | 0.927 | 1.192 | 1.215 |
| H16 | 0.147 | 2.178 | -1.598 |
| H17 | -1.045 | -0.230 | -0.687 |
| H18 | -1.059 | 0.462 | 2.282 |
| H19 | -4.065 | -1.731 | 0.275 |
| H20 | -3.223 | -0.473 | 3.230 |

# FC(F)(F)O[C@@H]1CC[C@H](Oc2ccccc2)C1

Bonds of each atom but hydrogen, with their lengths:
F1: C2 1.341
C2: F1 1.341, F3 1.320, F4 1.341, O5 1.335
F3: C2 1.320
F4: C2 1.341
O5: C2 1.335, C6 1.441
C6: O5 1.441, C7 1.518, C17 1.538, H18 1.091
C7: C6 1.518, C8 1.524, H19 1.089, H20 1.088
C8: C7 1.524, C9 1.525, H21 1.087, H22 1.091
C9: C8 1.525, O10 1.426, C17 1.541, H23 1.091
O10: C9 1.426, C11 1.362
C11: O10 1.362, C12 1.397, C16 1.393
C12: C11 1.397, C13 1.385, H24 1.080
C13: C12 1.385, C14 1.393, H25 1.081
C14: C13 1.393, C15 1.385, H26 1.081
C15: C14 1.385, C16 1.395, H27 1.081
C16: C11 1.393, C15 1.395, H28 1.079
C17: C6 1.538, C9 1.541, H29 1.088, H30 1.088

C9 [C@H]: H23, O10, C17 anticlockwise seen from C8

| atom | x (Å) | y (Å) | z (Å) |
| --- | --- | --- | --- |
| F1 | -0.289 | 0.184 | 3.781 |
| C2 | -1.618 | 0.251 | 3.612 |
| F3 | -2.169 | -0.772 | 4.239 |
| F4 | -2.015 | 1.377 | 4.223 |
| O5 | -1.980 | 0.208 | 2.328 |
| C6 | -1.403 | 1.224 | 1.484 |
| C7 | -2.298 | 1.420 | 0.274 |
| C8 | -1.337 | 2.042 | -0.732 |
| C9 | -0.071 | 1.207 | -0.575 |
| O10 | -0.255 | 0.059 | -1.400 |
| C11 | 0.798 | -0.792 | -1.551 |
| C12 | 0.563 | -1.897 | -2.372 |
| C13 | 1.573 | -2.817 | -2.599 |
| C14 | 2.826 | -2.652 | -2.012 |
| C15 | 3.052 | -1.555 | -1.197 |
| C16 | 2.046 | -0.619 | -0.958 |
| C17 | -0.029 | 0.829 | 0.918 |
| H18 | -1.339 | 2.148 | 2.060 |
| H19 | -2.630 | 0.444 | -0.077 |
| H20 | -3.172 | 2.030 | 0.494 |
| H21 | -1.697 | 2.026 | -1.758 |
| H22 | -1.120 | 3.076 | -0.459 |
| H23 | 0.822 | 1.740 | -0.905 |
| H24 | -0.413 | -2.010 | -2.820 |
| H25 | 1.381 | -3.668 | -3.237 |
| H26 | 3.611 | -3.374 | -2.188 |
| H27 | 4.018 | -1.416 | -0.732 |
| H28 | 2.248 | 0.221 | -0.312 |
| H29 | 0.782 | 1.327 | 1.446 |
| H30 | 0.115 | -0.244 | 1.028 |